# Conformers, computed (gas phase, atoms numbered as in the SMILES, hydrogens last, from a machine-learned potential, ±0.4 kJ/mol)

## COCC/C=C/O

conformer: shape, ΔE (kJ/mol)
1: C1-O2-C3-C4 -178°; O2-C3-C4-C5 62°; C3-C4-C5-C6 120°; C5-C6-O7-H17 0°, 0.00
2: C1-O2-C3-C4 -180°; O2-C3-C4-C5 -177°; C3-C4-C5-C6 -114°; C5-C6-O7-H17 0°, 1.15
3: C1-O2-C3-C4 -177°; O2-C3-C4-C5 67°; C3-C4-C5-C6 -116°; C5-C6-O7-H17 -1°, 3.67
4: C1-O2-C3-C4 180°; O2-C3-C4-C5 -177°; C3-C4-C5-C6 -117°; C5-C6-O7-H17 178°, 5.78
5: C1-O2-C3-C4 74°; O2-C3-C4-C5 173°; C3-C4-C5-C6 115°; C5-C6-O7-H17 1°, 5.87

## COCC/C=C\O

1: C1-O2-C3-C4 -174°; O2-C3-C4-C5 72°; C3-C4-C5-C6 -71°; C5-C6-O7-H17 20°; hydrogen bond O7-H···O2 1.81 Å, 0.00
2: C1-O2-C3-C4 81°; O2-C3-C4-C5 74°; C3-C4-C5-C6 -50°; C5-C6-O7-H17 10°; hydrogen bond O7-H···O2 1.74 Å, 7.28
3: C1-O2-C3-C4 179°; O2-C3-C4-C5 -178°; C3-C4-C5-C6 -109°; C5-C6-O7-H17 -1°, 16.34
4: C1-O2-C3-C4 177°; O2-C3-C4-C5 -63°; C3-C4-C5-C6 -125°; C5-C6-O7-H17 -1°, 18.07

## C[C@H](O[C@H]1C[C@H](CN)CNCS1)B(O)O

1: C1-C2-O3-C4 150°; C2-O3-C4-C5 160°; C5-C6-C7-N8 62°; C6-C7-N8-H26 -172°; C1-C2-B13-O14 -70°; hydrogen bond O15-H···O3 2.22 Å, 0.00
2: C1-C2-O3-C4 153°; C2-O3-C4-C5 160°; C5-C6-C7-N8 165°; C6-C7-N8-H26 62°; C1-C2-B13-O14 -74°; hydrogen bond O15-H···O3 2.20 Å, 5.73
3: C1-C2-O3-C4 157°; C2-O3-C4-C5 160°; C5-C6-C7-N8 -70°; C6-C7-N8-H26 -59°; C1-C2-B13-O14 -77°; hydrogen bond O15-H···O3 2.22 Å, 7.80
4: C1-C2-O3-C4 138°; C2-O3-C4-C5 164°; C5-C6-C7-N8 59°; C6-C7-N8-H26 -178°; C1-C2-B13-O14 25°, 21.54
5: C1-C2-O3-C4 161°; C2-O3-C4-C5 162°; C5-C6-C7-N8 -64°; C6-C7-N8-H26 -172°; C1-C2-B13-O14 -57°, 25.02

## C[C@H](O[C@@H]1C[C@H](CN)CNCS1)B(O)O

1: C1-C2-O3-C4 146°; C2-O3-C4-C5 -176°; C5-C6-C7-N8 63°; C6-C7-N8-H26 71°; C1-C2-B13-O14 -82°; hydrogen bond O15-H···O3 2.27 Å, 0.00
2: C1-C2-O3-C4 80°; C2-O3-C4-C5 -165°; C5-C6-C7-N8 176°; C6-C7-N8-H26 175°; C1-C2-B13-O14 -53°; hydrogen bond O15-H···O3 2.09 Å, 7.89
3: C1-C2-O3-C4 77°; C2-O3-C4-C5 -165°; C5-C6-C7-N8 169°; C6-C7-N8-H26 176°; C1-C2-B13-O14 -58°; hydrogen bond O15-H···O3 2.10 Å, 8.02
4: C1-C2-O3-C4 82°; C2-O3-C4-C5 -162°; C5-C6-C7-N8 55°; C6-C7-N8-H26 55°; C1-C2-B13-O14 130°; hydrogen bond O14-H···O3 2.14 Å, 8.64
5: C1-C2-O3-C4 81°; C2-O3-C4-C5 -160°; C5-C6-C7-N8 171°; C6-C7-N8-H26 172°; C1-C2-B13-O14 -53°; hydrogen bond O15-H···O3 2.11 Å, 12.26